**Bonds broken and formed (computed, isolated molecules, 298.15 K, bond dissociation enthalpies in kJ/mol, machine-learned potential, ±2 kJ/mol)**

O=CC(Cl)C=CC1CO1 + water, O → OC=CC1CO1 + O=CCCl
Broken: C-C in O=CC(Cl)C=CC1CO1 378.4, O-H in water, O 496.4
Formed: C-O in OC=CC1CO1 474.3, C-H in O=CCCl 370.3
ΔH = 874.8 - 844.6 = 30.2 kJ/mol

CN(C)c1ccc(N[N+](=O)[O-])cc1 + ammonia, N → CN(C)N + nitroaminobenzene, O=[N+]([O-])Nc1ccccc1
Broken: N-C in CN(C)c1ccc(N[N+](=O)[O-])cc1 400.8, N-H in ammonia, N 448.6
Formed: N-N in CN(C)N 260.9, C-H in nitroaminobenzene, O=[N+]([O-])Nc1ccccc1 474.6
ΔH = 849.4 - 735.5 = 113.9 kJ/mol

CC(=O)OC(Br)Cc1ccc(C(F)(F)F)cc1 + chlorine, ClCl → FC(F)(F)c1ccc(CCl)cc1 + CC(=O)OC(Cl)Br
Broken: C-C in CC(=O)OC(Br)Cc1ccc(C(F)(F)F)cc1 334.8, Cl-Cl in chlorine, ClCl 242.0
Formed: C-Cl in FC(F)(F)c1ccc(CCl)cc1 297.0, C-Cl in CC(=O)OC(Cl)Br 331.2
ΔH = 576.8 - 628.2 = -51.4 kJ/mol